## Electron affinities of radicals (computed, gas phase, 298.15 K, machine-learned potential, ±0.5 kcal/mol)

radical,anion,electron affinity (kcal/mol)
COc1ccc(C([NH])(O)CN(C)C)cc1,COc1ccc(C([NH-])(O)CN(C)C)cc1,36.8
CP(C)C(C)([NH])O,CP(C)C(C)([NH-])O,37.5
COc1ccc(CC([NH])(O)c2ccco2)cc1,COc1ccc(CC([NH-])(O)c2ccco2)cc1,41.9
CP(C)C([NH])(O)CCCl,CP(C)C([NH-])(O)CCCl,44.2
COc1ccc(CC([NH])(O)C(F)F)cc1,COc1ccc(CC([NH-])(O)C(F)F)cc1,46.8
[CH2]S(=O)C(C)(N)O,[CH2-]S(=O)C(C)(N)O,48.1
CP(C)CC([NH])(O)c1ccc(C#N)cc1,CP(C)CC([NH-])(O)c1ccc(C#N)cc1,52.2
[CH2]S(=O)(=O)C(N)(O)CCN,[CH2-]S(=O)(=O)C(N)(O)CCN,55.9
[CH2]S(=O)(=O)C(N)(O)CC1CCC1,[CH2-]S(=O)(=O)C(N)(O)CC1CCC1,58.5
COc1ccc(C(N)([O])CN(C)C)cc1,COc1ccc(C(N)([O-])CN(C)C)cc1,58.9
COc1ccc(CC(N)([O])c2ccco2)cc1,COc1ccc(CC(N)([O-])c2ccco2)cc1,61.1
[CH2]S(=O)(=O)C(N)(O)CCl,[CH2-]S(=O)(=O)C(N)(O)CCl,63.1
COc1ccc(CC(N)([O])C(F)F)cc1,COc1ccc(CC(N)([O-])C(F)F)cc1,64.2
[CH2]S(=O)(=O)C(N)(O)CS(C)(=O)=O,[CH2-]S(=O)(=O)C(N)(O)CS(C)(=O)=O,66.5
[CH2]S(=O)(=O)CC(N)(O)S(C)(=O)=O,[CH2-]S(=O)(=O)CC(N)(O)S(C)(=O)=O,70.2
CP(C)CC(N)([O])c1ccc(C#N)cc1,CP(C)CC(N)([O-])c1ccc(C#N)cc1,71.2
CS(=O)(=O)[CH]C(N)(O)S(C)(=O)=O,CS(=O)(=O)[CH-]C(N)(O)S(C)(=O)=O,71.3